# Proton affinities (calculated, isolated molecules, 298.15 K, from a machine-learned potential, ±0.02 eV)

## CC(C)CC#CCC(N)=O

ion formed	atom	proton affinity (eV)
CC(C)CC#CCC(N)=[OH+]	O	9.199

## CC(C)CC#CCCN

ion formed	atom	proton affinity (eV)
CC(C)CC#CCC[NH3+]	N	9.695

## CC(C)CC#CCCO

ion formed	atom	proton affinity (eV)
CC(C)CC#CCC[OH2+]	O	8.436

## CC(C)CC#CCN

ion formed	atom	proton affinity (eV)
CC(C)CC#CC[NH3+]	N	9.447

## CC(C)CC#CCN(C)C

ion formed	atom	proton affinity (eV)
CC(C)CC#CC[NH+](C)C	N	9.956

## CC(C)CC#CCO

ion formed	atom	proton affinity (eV)
CC(C)CC#CC[OH2+]	O	8.135

## CC(C)CC#CCS(C)(=O)=O

ion formed	atom	proton affinity (eV)
CC(C)CC#CCS(C)(=O)=[OH+]	O	8.433

## CCC#CCC#N

ion formed	atom	proton affinity (eV)
CCC#CCC#[NH+]	N	8.183

## CCC#CCC=O

ion formed	atom	proton affinity (eV)
CCC#CCC=[OH+]	O	8.411